## Calculated enthalpies of isomers (isolated molecules, 298.15 K, from a machine-learned potential, ±1.1 kJ/mol)

### C12H14O3

{"isomer": "O=C(/C=C(\\O)c1ccccc1)CCCO", "enthalpy_above_the_lowest_of_these_kj_per_mol": 0.0}
{"isomer": "O=C(/C=C(/O)c1ccccc1)CCCO", "enthalpy_above_the_lowest_of_these_kj_per_mol": 50.6}

### C14H13NO3

{"isomer": "C#C/C=C\\CO[C@@H](C=C)c1ccc([N+](=O)[O-])cc1", "enthalpy_above_the_lowest_of_these_kj_per_mol": 0.0}
{"isomer": "C#C/C=C/CO[C@@H](C=C)c1ccc([N+](=O)[O-])cc1", "enthalpy_above_the_lowest_of_these_kj_per_mol": 4.4}